One bond to hydrogen stretched or pressed, computed positions (Å) and forces (eV/Å, ±0.009). Atoms in the order of the SMILES, hydrogens last

| molecule | bond | relaxed length (Å) | length (Å) | force on H, away from its neighbour (eV/Å) | energy above the relaxed shape (eV) |
| --- | --- | --- | --- | --- | --- |
| COC(=O)CCCc1ccc(Cl)cc1 | C7–H22 | 1.093 | 1.310 | -3.830 | 0.513 |

**COC(=O)CCCc1ccc(Cl)cc1**

{"atoms": ["C", "O", "C", "O", "C", "C", "C", "C", "C", "C", "C", "Cl", "C", "C", "H", "H", "H", "H", "H", "H", "H", "H", "H", "H", "H", "H", "H"],
 "positions": [[-0.39, 1.507, 2.562], [-0.421, 1.92, 1.192], [-1.221, 1.178, 0.41], [-1.894, 0.268, 0.823], [-1.206, 1.657, -1.02], [-1.34, 0.52, -2.027], [-0.024, -0.22, -2.287], [0.582, -0.815, -1.046], [1.631, -0.179, -0.386], [2.152, -0.684, 0.8], [1.614, -1.846, 1.329], [2.244, -2.48, 2.813], [0.574, -2.51, 0.688], [0.069, -1.99, -0.494], [-0.012, 0.49, 2.637], [0.277, 2.201, 3.061], [-1.386, 1.553, 2.995], [-2.058, 2.335, -1.113], [-0.307, 2.247, -1.193], [-2.096, -0.178, -1.663], [-1.702, 0.923, -2.974], [0.834, 0.613, -2.823], [-0.203, -1.008, -3.021], [2.045, 0.733, -0.798], [2.964, -0.184, 1.309], [0.167, -3.414, 1.118], [-0.751, -2.496, -0.985]],
 "forces": [[-0.04, -0.01, 0.03], [0.008, 0.002, -0.02], [-0.023, -0.013, 0.011], [0.012, 0.01, 0.0], [-0.012, 0.018, 0.009], [0.17, 0.157, -0.097], [2.059, 2.073, -1.301], [0.161, 0.152, -0.085], [0.024, 0.039, 0.024], [0.003, 0.007, 0.013], [-0.009, -0.024, 0.007], [-0.002, -0.001, 0.005], [0.002, 0.001, 0.008], [-0.028, 0.018, -0.053], [-0.002, 0.003, -0.004], [0.012, 0.007, -0.001], [0.025, -0.004, -0.012], [-0.003, -0.006, 0.001], [0.0, -0.011, -0.015], [0.034, -0.053, 0.017], [0.001, -0.007, 0.011], [-2.505, -2.448, 1.549], [0.129, 0.127, -0.08], [-0.01, -0.032, -0.002], [-0.002, -0.003, -0.004], [0.005, 0.007, -0.008], [-0.009, -0.009, -0.003]]}